Conformers, computed (isolated molecules, atoms numbered as in the SMILES, hydrogens last, machine-learned potential, ±0.004 eV)

CC[C@H]1C=C[C@@H](c2ccc(C(F)(F)F)cc2)C=C1

conformer: shape, ΔE (eV)
- 1: C1-C2-C3-C4 -63°; C5-C6-C7-C8 -117°; C9-C10-C11-F12 87°, 0.000
- 2: C1-C2-C3-C4 172°; C5-C6-C7-C8 -117°; C9-C10-C11-F12 -88°, 0.025

CC[C@H]1C=C[C@H](c2ccc(C(F)(F)F)cc2)C=C1

- 1: C1-C2-C3-C4 -63°; C5-C6-C7-C8 -62°; C9-C10-C11-F12 -88°, 0.000
- 2: C1-C2-C3-C4 172°; C5-C6-C7-C8 -62°; C9-C10-C11-F12 31°, 0.019

CC[C@H]1C=C[C@@H](c2ccc(C)cc2)C=C1

- 1: C1-C2-C3-C4 -63°; C5-C6-C7-C8 63°, 0.000
- 2: C1-C2-C3-C4 171°; C5-C6-C7-C8 63°, 0.025